## Computed reaction enthalpies from bond strengths (isolated molecules, 298.15 K, bond dissociation enthalpies in kcal/mol, from a machine-learned potential, ±0.5 kcal/mol)

C=CC=CC(=C)O + Cl (hydrogen chloride) → C=CC=CCl + C=CO (vinyl alcohol); broken C-C in C=CC=CC(=C)O 117.3, Cl-H in Cl (hydrogen chloride) 103.0; formed C-Cl in C=CC=CCl 95.9, C-H in C=CO (vinyl alcohol) 109.4; ΔH 220.3 - 205.3 = 15.0 kcal/mol

CSc1cccc2cc(N(C)C)[nH]c12 + [H][H] (hydrogen) → CN(C)c1cc2cccc(S)c2[nH]1 + C (methane); broken S-C in CSc1cccc2cc(N(C)C)[nH]c12 62.7, H-H in [H][H] (hydrogen) 104.1; formed S-H in CN(C)c1cc2cccc(S)c2[nH]1 75.8, C-H in C (methane) 104.7; ΔH 166.8 - 180.5 = -13.7 kcal/mol